# Computed enthalpies of isomers (gas phase, 298.15 K)

## C9H11N3O4 (±0.7 kcal/mol)

isomer: relative enthalpy (kcal/mol)
CNc1ccc([N+](=O)[O-])c(NC(=O)OC)c1: 0.0
CN(C)N(C(=O)O)c1ccc([N+](=O)[O-])cc1: 25.9
CCc1cc(OC)nc([N+](=O)[O-])c1/C=N/O: 57.2

## C8H13NO (±0.2 kcal/mol)

CC(C)C[C@@H](C#N)[C@@H]1CO1: 0.0
CC(C)C[C@@H](C#N)[C@H]1CO1: 0.9

## C14H13FO2 (±0.3 kcal/mol)

C=C/C=C(\CC(C)=O)C(=O)c1ccc(F)cc1: 0.0
C=C/C=C(/CC(C)=O)C(=O)c1ccc(F)cc1: 1.1

## C14H13N (±0.2 kcal/mol)

Cc1cccc(/C=C/c2ccncc2)c1: 0.0
Cc1cccc(/C=C\c2ccncc2)c1: 3.0